## Reaction energies (calculated, gas phase, 298.15 K, ±1.7 to 4 kJ/mol)

reaction: reaction enthalpy (kJ/mol); ΔG (kJ/mol); log10 K
CP(C)C(Cl)C=N + Cl → CP(C)CC=N + ClCl: 115.0; 112.5; -19.7
CP(CCl)CC=N + Cl → CP(C)CC=N + ClCl: 108.1; 106.7; -18.7
C=N + CCP(C)C → CP(C)CC=N + C: -40.3; -33.8; 5.9
CP(C)CCN → CP(C)CC=N + [H][H]: 88.3; 51.2; -9.0
CC=N + CP(C)C → CP(C)CC=N + C: -11.9; -6.9; 1.2
CS(=O)C(=N)CC(N)Cl + Cl → CS(=O)C(=N)CCN + ClCl: 143.7; 141.1; -24.7
CS(=O)C(=N)C(Cl)CN + Cl → CS(=O)C(=N)CCN + ClCl: 115.3; 112.2; -19.7
CCCN + CS(=O)C=N → CS(=O)C(=N)CCN + C: -45.6; -35.5; 6.2
CS(=O)C(N)CCN → CS(=O)C(=N)CCN + [H][H]: 87.5; 53.1; -9.3
CC(=N)S(C)=O + CCN → CS(=O)C(=N)CCN + C: -17.1; -6.1; 1.1
CS(=O)CC(=N)c1ccc(C(F)(F)F)c(Cl)c1 + Cl → CS(=O)CC(=N)c1ccc(C(F)(F)F)cc1 + ClCl: 111.8; 108.3; -19.0
CS(=O)CC=N + Cc1ccc(C(F)(F)F)cc1 → CS(=O)CC(=N)c1ccc(C(F)(F)F)cc1 + C: -27.8; -10.3; 1.8
CS(=O)CC(N)c1ccc(C(F)(F)F)cc1 → CS(=O)CC(=N)c1ccc(C(F)(F)F)cc1 + [H][H]: 92.3; 55.7; -9.8
N=C(CS(=O)CCl)c1ccc(C(F)(F)F)cc1 + Cl → CS(=O)CC(=N)c1ccc(C(F)(F)F)cc1 + ClCl: 105.9; 101.3; -17.7
CS(=O)CC(=N)c1ccc(C(F)(F)F)cc1Cl + Cl → CS(=O)CC(=N)c1ccc(C(F)(F)F)cc1 + ClCl: 116.1; 113.3; -19.9
CS(=O)C(Cl)C(=N)c1ccc(C(F)(F)F)cc1 + Cl → CS(=O)CC(=N)c1ccc(C(F)(F)F)cc1 + ClCl: 108.5; 104.6; -18.3
Cc1ccc(C(=N)CS(C)=O)cc1 + FC(F)F → CS(=O)CC(=N)c1ccc(C(F)(F)F)cc1 + C: -15.3; -4.4; 0.8
CS(=O)CC(=N)c1ccc(C(F)(F)F)cc1[N+](=O)[O-] + O → CS(=O)CC(=N)c1ccc(C(F)(F)F)cc1 + O[N+](=O)[O-]: 109.5; 102.0; -17.9
CS(=O)C(=N)CB(O)O + O → CSC(=N)CB(O)O + OO: 212.6; 205.1; -35.9
N=C(CB(O)O)SCCl + Cl → CSC(=N)CB(O)O + ClCl: 107.8; 103.3; -18.1
CCB(O)O + CSC=N → CSC(=N)CB(O)O + C: -62.4; -48.8; 8.5
CSC(=N)C(Cl)B(O)O + Cl → CSC(=N)CB(O)O + ClCl: 100.0; 95.6; -16.8
CB(O)O + CSC(C)=N → CSC(=N)CB(O)O + C: -20.3; -5.8; 1.0
CSC(N)CB(O)O → CSC(=N)CB(O)O + [H][H]: 75.6; 38.1; -6.7
CC(=N)S(C)=O + O → CSC(C)=N + OO: 202.2; 194.8; -34.1
CSC(=N)CCl + Cl → CSC(C)=N + ClCl: 109.8; 106.5; -18.7
CC + CSC=N → CSC(C)=N + C: -43.2; -39.2; 6.9
CSC(C)N → CSC(C)=N + [H][H]: 72.3; 34.5; -6.0
CC(=N)SCCl + Cl → CSC(C)=N + ClCl: 106.8; 104.0; -18.2
CCSC + N=Cc1ccccc1 → CSCC(=N)c1ccccc1 + C: -29.6; -17.9; 3.1
CSCC(=N)c1ccccc1[N+](=O)[O-] + O → CSCC(=N)c1ccccc1 + O[N+](=O)[O-]: 111.9; 104.5; -18.3
CS(=O)CC(=N)c1ccccc1 + O → CSCC(=N)c1ccccc1 + OO: 215.2; 207.8; -36.4
CSCC(=N)c1ccccc1Cl + Cl → CSCC(=N)c1ccccc1 + ClCl: 113.8; 112.7; -19.7
CSCC(=N)c1ccc([N+](=O)[O-])cc1 + O → CSCC(=N)c1ccccc1 + O[N+](=O)[O-]: 125.9; 119.8; -21.0
N=C(CSCCl)c1ccccc1 + Cl → CSCC(=N)c1ccccc1 + ClCl: 114.7; 110.3; -19.3
CSCC(N)c1ccccc1 → CSCC(=N)c1ccccc1 + [H][H]: 80.9; 44.9; -7.9
CSC(Cl)C(=N)c1ccccc1 + Cl → CSCC(=N)c1ccccc1 + ClCl: 105.5; 103.5; -18.1